Relaxed molecules: computed positions (Å); atoms in the order of the SMILES, hydrogens last

| atom | x (Å) | y (Å) | z (Å) |
| --- | --- | --- | --- |
| C1 | -0.62 | -1.78 | 2.02 |
| C2 | 0.44 | -1.61 | 1.22 |
| C3 | 1.80 | -1.26 | 1.74 |
| C4 | 0.29 | -1.77 | -0.27 |
| F5 | 1.13 | -2.83 | -0.66 |
| C6 | 0.67 | -0.55 | -1.08 |
| Si7 | -0.38 | 1.00 | -0.81 |
| C8 | -0.03 | 2.15 | -2.24 |
| C9 | -2.19 | 0.54 | -0.80 |
| C10 | 0.07 | 1.86 | 0.79 |
| H11 | -0.54 | -1.66 | 3.09 |
| H12 | -1.58 | -2.05 | 1.62 |
| H13 | 2.54 | -1.97 | 1.36 |
| H14 | 1.82 | -1.29 | 2.82 |
| H15 | 2.10 | -0.26 | 1.41 |
| H16 | -0.73 | -2.08 | -0.50 |
| H17 | 1.72 | -0.31 | -0.90 |
| H18 | 0.58 | -0.82 | -2.13 |
| H19 | -0.30 | 1.69 | -3.19 |
| H20 | -0.59 | 3.08 | -2.14 |
| H21 | 1.03 | 2.41 | -2.29 |
| H22 | -2.82 | 1.43 | -0.75 |
| H23 | -2.43 | -0.09 | 0.06 |
| H24 | -2.46 | 0.00 | -1.71 |
| H25 | -0.11 | 1.22 | 1.65 |
| H26 | 1.12 | 2.16 | 0.79 |
| H27 | -0.53 | 2.77 | 0.91 |

Bonds of each atom but hydrogen, with their lengths:
C1: C2 1.34, H11 1.08, H12 1.07
C2: C1 1.34, C3 1.50, C4 1.51
C3: C2 1.50, H13 1.09, H14 1.08, H15 1.09
C4: C2 1.51, F5 1.41, C6 1.51, H16 1.09
F5: C4 1.41
C6: C4 1.51, Si7 1.89, H17 1.09, H18 1.09
Si7: C6 1.89, C8 1.87, C9 1.87, C10 1.87
C8: Si7 1.87, H19 1.09, H20 1.09, H21 1.09
C9: Si7 1.87, H22 1.09, H23 1.09, H24 1.09
C10: Si7 1.87, H25 1.09, H26 1.09, H27 1.10

Double bond: C1=C2

SMILES: C=C(C)[C@H](F)C[Si](C)(C)C


| atom | x (Å) | y (Å) | z (Å) |
| --- | --- | --- | --- |
| O1 | 3.84 | -1.97 | -3.57 |
| N2 | 2.92 | -1.21 | -3.82 |
| O3 | 2.79 | -0.60 | -4.87 |
| C4 | 1.89 | -1.02 | -2.79 |
| C5 | 2.01 | -1.71 | -1.60 |
| C6 | 1.04 | -1.52 | -0.63 |
| C7 | -0.04 | -0.66 | -0.85 |
| C8 | -1.07 | -0.43 | 0.22 |
| C9 | -0.64 | 0.68 | 1.19 |
| O10 | 0.55 | 0.34 | 1.88 |
| C11 | -1.75 | 0.99 | 2.19 |
| O12 | -1.88 | -0.15 | 3.01 |
| C13 | -1.41 | 2.20 | 3.03 |
| F14 | -2.41 | 2.35 | 3.99 |
| C15 | -0.12 | 0.01 | -2.06 |
| C16 | 0.84 | -0.16 | -3.05 |
| H17 | 2.85 | -2.37 | -1.44 |
| H18 | 1.11 | -2.05 | 0.32 |
| H19 | -2.02 | -0.14 | -0.24 |
| H20 | -1.24 | -1.34 | 0.80 |
| H21 | -0.41 | 1.58 | 0.62 |
| H22 | 0.29 | -0.29 | 2.56 |
| H23 | -2.68 | 1.19 | 1.65 |
| H24 | -2.44 | 0.09 | 3.76 |
| H25 | -0.46 | 2.07 | 3.55 |
| H26 | -1.39 | 3.11 | 2.42 |
| H27 | -0.96 | 0.68 | -2.25 |
| H28 | 0.79 | 0.35 | -4.00 |

Bonds of each atom but hydrogen, with their lengths:
O1: N2 1.22
N2: O1 1.22, O3 1.22, C4 1.47
O3: N2 1.22
C4: N2 1.47, C5 1.38, C16 1.38
C5: C4 1.38, C6 1.38, H17 1.08
C6: C5 1.38, C7 1.40, H18 1.09
C7: C6 1.40, C8 1.50, C15 1.39
C8: C7 1.50, C9 1.54, H19 1.09, H20 1.09
C9: C8 1.54, O10 1.42, C11 1.53, H21 1.09
O10: C9 1.42, H22 0.96
C11: C9 1.53, O12 1.41, C13 1.51, H23 1.09
O12: C11 1.41, H24 0.97
C13: C11 1.51, F14 1.39, H25 1.09, H26 1.10
F14: C13 1.39
C15: C7 1.39, C16 1.39, H27 1.09
C16: C4 1.38, C15 1.39, H28 1.08

Double bond: O1=N2
Aromatic bonds: C4:C5, C4:C16, C5:C6, C6:C7, C7:C15, C15:C16

SMILES: O=[N+]([O-])c1ccc(C[C@H](O)[C@@H](O)CF)cc1


| atom | x (Å) | y (Å) | z (Å) |
| --- | --- | --- | --- |
| N1 | 0.14 | 2.53 | -2.23 |
| C2 | -0.42 | 1.30 | -2.04 |
| O3 | -0.33 | 0.41 | -2.88 |
| C4 | -1.15 | 1.15 | -0.75 |
| C5 | -2.08 | -0.01 | -0.61 |
| C6 | -0.80 | -0.03 | 0.17 |
| C7 | 0.27 | -0.97 | -0.21 |
| C8 | 1.15 | -1.54 | 0.63 |
| B9 | 1.29 | -1.35 | 2.17 |
| O10 | 2.26 | -2.00 | 2.88 |
| O11 | 0.46 | -0.53 | 2.88 |
| H12 | 0.74 | 2.64 | -3.03 |
| H13 | 0.22 | 3.18 | -1.47 |
| H14 | -1.40 | 2.06 | -0.24 |
| H15 | -2.14 | -0.67 | -1.47 |
| H16 | -3.00 | 0.14 | -0.06 |
| H17 | -0.86 | 0.21 | 1.22 |
| H18 | 0.31 | -1.21 | -1.27 |
| H19 | 1.86 | -2.22 | 0.16 |
| H20 | 2.81 | -2.56 | 2.34 |
| H21 | 0.69 | -0.54 | 3.81 |

Bonds of each atom but hydrogen, with their lengths:
N1: C2 1.36, H12 1.01, H13 1.00
C2: N1 1.36, O3 1.23, C4 1.49
O3: C2 1.23
C4: C2 1.49, C5 1.49, C6 1.54, H14 1.07
C5: C4 1.49, C6 1.50, H15 1.09, H16 1.08
C6: C4 1.54, C5 1.50, C7 1.47, H17 1.08
C7: C6 1.47, C8 1.34, H18 1.09
C8: C7 1.34, B9 1.56, H19 1.09
B9: C8 1.56, O10 1.37, O11 1.37
O10: B9 1.37, H20 0.95
O11: B9 1.37, H21 0.96

Double bonds: C2=O3, C7=C8

SMILES: NC(=O)[C@H]1C[C@H]1/C=C\B(O)O


| atom | x (Å) | y (Å) | z (Å) |
| --- | --- | --- | --- |
| C1 | -1.95 | 1.79 | 0.78 |
| C2 | -1.38 | 1.03 | -0.41 |
| C3 | -2.37 | 1.07 | -1.57 |
| C4 | -0.07 | 1.68 | -0.84 |
| C5 | -1.16 | -0.42 | 0.04 |
| S6 | -0.44 | -1.56 | -1.18 |
| C7 | 1.33 | -1.50 | -0.80 |
| C8 | 1.70 | -2.02 | 0.56 |
| C9 | 3.08 | -1.75 | 1.08 |
| C10 | 1.90 | -1.06 | 1.70 |
| H11 | -1.25 | 1.79 | 1.62 |
| H12 | -2.89 | 1.33 | 1.13 |
| H13 | -2.16 | 2.82 | 0.51 |
| H14 | -2.54 | 2.10 | -1.89 |
| H15 | -3.33 | 0.65 | -1.27 |
| H16 | -2.00 | 0.50 | -2.42 |
| H17 | 0.35 | 1.17 | -1.71 |
| H18 | -0.24 | 2.72 | -1.11 |
| H19 | 0.67 | 1.65 | -0.03 |
| H20 | -2.12 | -0.86 | 0.30 |
| H21 | -0.54 | -0.46 | 0.93 |
| H22 | 1.77 | -2.13 | -1.58 |
| H23 | 1.72 | -0.50 | -0.94 |
| H24 | 1.27 | -2.98 | 0.81 |
| H25 | 3.58 | -2.52 | 1.64 |
| H26 | 3.73 | -1.15 | 0.46 |
| H27 | 1.77 | -0.01 | 1.49 |
| H28 | 1.59 | -1.37 | 2.69 |

Bonds of each atom but hydrogen, with their lengths:
C1: C2 1.52, H11 1.09, H12 1.10, H13 1.09
C2: C1 1.52, C3 1.53, C4 1.52, C5 1.53
C3: C2 1.53, H14 1.09, H15 1.09, H16 1.09
C4: C2 1.52, H17 1.09, H18 1.09, H19 1.10
C5: C2 1.53, S6 1.82, H20 1.09, H21 1.09
S6: C5 1.82, C7 1.81
C7: S6 1.81, C8 1.50, H22 1.09, H23 1.08
C8: C7 1.50, C9 1.50, C10 1.50, H24 1.08
C9: C8 1.50, C10 1.50, H25 1.08, H26 1.08
C10: C8 1.50, C9 1.50, H27 1.08, H28 1.08

SMILES: CC(C)(C)CSCC1CC1


| atom | x (Å) | y (Å) | z (Å) |
| --- | --- | --- | --- |
| F1 | 0.35 | -2.92 | -1.34 |
| C2 | -0.57 | -1.89 | -1.41 |
| C3 | 0.13 | -0.57 | -1.10 |
| C4 | 0.75 | -0.57 | 0.28 |
| C5 | -0.02 | -0.82 | 1.41 |
| C6 | 0.55 | -0.79 | 2.68 |
| C7 | 1.90 | -0.50 | 2.83 |
| C8 | 2.68 | -0.25 | 1.70 |
| C9 | 2.10 | -0.29 | 0.43 |
| C10 | -0.83 | 0.58 | -1.29 |
| C11 | -1.04 | 1.65 | -0.47 |
| C12 | -1.98 | 2.58 | -1.00 |
| C13 | -2.47 | 2.20 | -2.22 |
| S14 | -1.78 | 0.71 | -2.72 |
| H15 | -0.98 | -1.89 | -2.41 |
| H16 | -1.36 | -2.10 | -0.69 |
| H17 | 0.94 | -0.47 | -1.83 |
| H18 | -1.08 | -1.02 | 1.31 |
| H19 | -0.06 | -0.98 | 3.55 |
| H20 | 2.35 | -0.47 | 3.81 |
| H21 | 3.73 | -0.04 | 1.80 |
| H22 | 2.71 | -0.10 | -0.44 |
| H23 | -0.54 | 1.78 | 0.47 |
| H24 | -2.28 | 3.49 | -0.50 |
| H25 | -3.19 | 2.70 | -2.84 |

Bonds of each atom but hydrogen, with their lengths:
F1: C2 1.38
C2: F1 1.38, C3 1.53, H15 1.08, H16 1.09
C3: C2 1.53, C4 1.51, C10 1.51, H17 1.09
C4: C3 1.51, C5 1.39, C9 1.39
C5: C4 1.39, C6 1.39, H18 1.08
C6: C5 1.39, C7 1.39, H19 1.08
C7: C6 1.39, C8 1.40, H20 1.08
C8: C7 1.40, C9 1.40, H21 1.08
C9: C4 1.39, C8 1.40, H22 1.08
C10: C3 1.51, C11 1.36, S14 1.72
C11: C10 1.36, C12 1.42, H23 1.07
C12: C11 1.42, C13 1.37, H24 1.08
C13: C12 1.37, S14 1.72, H25 1.07
S14: C10 1.72, C13 1.72

Aromatic bonds: C4:C5, C4:C9, C5:C6, C6:C7, C7:C8, C8:C9, C10:C11, C10:S14, C11:C12, C12:C13, C13:S14

SMILES: FC[C@H](c1ccccc1)c1cccs1


| atom | x (Å) | y (Å) | z (Å) |
| --- | --- | --- | --- |
| C1 | -0.35 | -1.70 | -2.68 |
| O2 | -0.56 | -0.50 | -1.92 |
| C3 | -1.24 | -0.68 | -0.78 |
| O4 | -1.69 | -1.74 | -0.42 |
| C5 | -1.34 | 0.61 | 0.00 |
| C6 | -0.07 | 0.87 | 0.76 |
| C7 | 0.22 | 0.48 | 2.04 |
| C8 | 1.53 | 0.87 | 2.45 |
| C9 | 2.20 | 1.54 | 1.47 |
| S10 | 1.26 | 1.70 | 0.05 |
| H11 | 0.20 | -2.42 | -2.09 |
| H12 | -1.31 | -2.13 | -2.97 |
| H13 | 0.22 | -1.40 | -3.55 |
| H14 | -1.55 | 1.43 | -0.68 |
| H15 | -2.16 | 0.51 | 0.70 |
| H16 | -0.48 | -0.06 | 2.66 |
| H17 | 1.94 | 0.66 | 3.42 |
| H18 | 3.20 | 1.95 | 1.51 |

Bonds of each atom but hydrogen, with their lengths:
C1: O2 1.44, H11 1.08, H12 1.09, H13 1.08
O2: C1 1.44, C3 1.34
C3: O2 1.34, O4 1.21, C5 1.51
O4: C3 1.21
C5: C3 1.51, C6 1.50, H14 1.09, H15 1.08
C6: C5 1.50, C7 1.37, S10 1.72
C7: C6 1.37, C8 1.43, H16 1.08
C8: C7 1.43, C9 1.36, H17 1.07
C9: C8 1.36, S10 1.71, H18 1.08
S10: C6 1.72, C9 1.71

Double bond: C3=O4
Aromatic bonds: C6:C7, C6:S10, C7:C8, C8:C9, C9:S10

SMILES: COC(=O)Cc1cccs1


| atom | x (Å) | y (Å) | z (Å) |
| --- | --- | --- | --- |
| N1 | -0.66 | 3.83 | 1.05 |
| C2 | -0.53 | 2.54 | 0.53 |
| C3 | 0.48 | 2.23 | -0.38 |
| C4 | 0.57 | 0.96 | -0.93 |
| C5 | -0.34 | -0.04 | -0.60 |
| C6 | -0.26 | -1.41 | -1.19 |
| C7 | 1.06 | -2.02 | -1.55 |
| C8 | 0.27 | -2.57 | -0.39 |
| C9 | 0.81 | -2.36 | 0.98 |
| Cl10 | -0.47 | -2.58 | 2.22 |
| C11 | -1.35 | 0.28 | 0.31 |
| C12 | -1.45 | 1.54 | 0.87 |
| H13 | 0.20 | 4.35 | 1.07 |
| H14 | -1.13 | 3.87 | 1.94 |
| H15 | 1.19 | 3.00 | -0.66 |
| H16 | 1.36 | 0.75 | -1.64 |
| H17 | -1.09 | -1.66 | -1.84 |
| H18 | 1.95 | -1.45 | -1.31 |
| H19 | 1.13 | -2.61 | -2.45 |
| H20 | -0.21 | -3.52 | -0.54 |
| H21 | 1.19 | -1.35 | 1.11 |
| H22 | 1.59 | -3.07 | 1.23 |
| H23 | -2.06 | -0.48 | 0.60 |
| H24 | -2.24 | 1.77 | 1.57 |

Bonds of each atom but hydrogen, with their lengths:
N1: C2 1.40, H13 1.01, H14 1.01
C2: N1 1.40, C3 1.39, C12 1.40
C3: C2 1.39, C4 1.39, H15 1.08
C4: C3 1.39, C5 1.39, H16 1.08
C5: C4 1.39, C6 1.49, C11 1.40
C6: C5 1.49, C7 1.50, C8 1.51, H17 1.08
C7: C6 1.50, C8 1.51, H18 1.08, H19 1.08
C8: C6 1.51, C7 1.51, C9 1.49, H20 1.07
C9: C8 1.49, Cl10 1.80, H21 1.09, H22 1.08
Cl10: C9 1.80
C11: C5 1.40, C12 1.38, H23 1.08
C12: C2 1.40, C11 1.38, H24 1.08

Aromatic bonds: C2:C3, C2:C12, C3:C4, C4:C5, C5:C11, C11:C12

SMILES: Nc1ccc([C@H]2C[C@H]2CCl)cc1


| atom | x (Å) | y (Å) | z (Å) |
| --- | --- | --- | --- |
| C1 | 0.45 | -0.30 | 0.09 |
| N2 | -0.62 | 0.40 | -0.12 |
| N3 | -1.56 | 1.01 | -0.30 |
| H4 | 0.59 | -1.18 | -0.50 |
| H5 | 1.14 | 0.06 | 0.83 |

Bonds of each atom but hydrogen, with their lengths:
C1: N2 1.30, H4 1.07, H5 1.07
N2: C1 1.30, N3 1.13
N3: N2 1.13

Double bonds: C1=N2, N2=N3

SMILES: C=[N+]=[N-]